## Calculated bond dissociation enthalpies (isolated molecules, 298.15 K, ±0.02 eV)

### COC(=O)c1ccnc(C2CC2)n1

bond	radicals formed	bond dissociation enthalpy (eV)
C-O	[CH3] + [O]C(=O)c1ccnc(C2CC2)n1	3.833
C-C	CO[C]=O + [c]1ccnc(C2CC2)n1	4.262
C-H	[CH2]OC(=O)c1ccnc(C2CC2)n1 + [H]	4.306
C-O	C[O] + O=[C]c1ccnc(C2CC2)n1	4.395
C-H	COC(=O)c1ccnc([C]2CC2)n1 + [H]	4.489
C-H	COC(=O)c1c[c]nc(C2CC2)n1 + [H]	4.633
C-H	COC(=O)c1ccnc(C2[CH]C2)n1 + [H]	4.740
C-C	COC(=O)c1ccn[c]n1 + [CH]1CC1	4.960
C-H	COC(=O)c1[c]cnc(C2CC2)n1 + [H]	5.056

### Cc1cccc(C(=O)NCC(=O)O)c1

bond	radicals formed	bond dissociation enthalpy (eV)
C-H	Cc1cccc(C(=O)N[CH]C(=O)O)c1 + [H]	3.616
C-C	[CH2]NC(=O)c1cccc(C)c1 + O=[C]O	3.731
C-H	[CH2]c1cccc(C(=O)NCC(=O)O)c1 + [H]	3.898
C-N	Cc1cccc(C([NH])=O)c1 + [CH2]C(=O)O	3.934
C-N	Cc1cccc([C]=O)c1 + [NH]CC(=O)O	4.191
C-C	Cc1c[c]ccc1 + O=[C]NCC(=O)O	4.433
C-C	[CH3] + O=C(O)CNC(=O)c1c[c]ccc1	4.489
N-H	Cc1cccc(C(=O)[N]CC(=O)O)c1 + [H]	4.700
C-O	Cc1cccc(C(=O)NC[C]=O)c1 + [OH]	4.794
C-H	Cc1[c]c(C(=O)NCC(=O)O)ccc1 + [H]	4.813
C-H	Cc1cc[c]c(C(=O)NCC(=O)O)c1 + [H]	4.832
O-H	Cc1cccc(C(=O)NCC([O])=O)c1 + [H]	4.839
C-H	Cc1[c]ccc(C(=O)NCC(=O)O)c1 + [H]	4.890
C-H	Cc1c[c]cc(C(=O)NCC(=O)O)c1 + [H]	4.890

### OCOCF

bond	radicals formed	bond dissociation enthalpy (eV)
C-O	[CH2]O + [O]CF	3.783
C-O	[O]CO + [CH2]F	4.015
C-H	O[CH]OCF + [H]	4.208
C-O	[OH] + [CH2]OCF	4.296
C-H	OCO[CH]F + [H]	4.321
O-H	[O]COCF + [H]	4.556
C-F	[CH2]OCO + [F]	5.040

### C#CCC(=O)OC(C=C)c1ccc(Cl)cc1

bond	radicals formed	bond dissociation enthalpy (eV)
C-O	C#CCC([O])=O + C=C[CH]c1ccc(Cl)cc1	2.947
C-H	C#CCC(=O)O[C](C=C)c1ccc(Cl)cc1 + [H]	3.464
C-C	C#C[CH2] + C=CC(O[C]=O)c1ccc(Cl)cc1	3.471
C-H	C#C[CH]C(=O)OC(C=C)c1ccc(Cl)cc1 + [H]	3.711
C-C	C#CCC(=O)O[CH]c1ccc(Cl)cc1 + [CH]=C	3.807
C-C	C#CCC(=O)O[CH]C=C + Clc1cc[c]cc1	3.822
C-Cl	C#CCC(=O)OC(C=C)c1cc[c]cc1 + [Cl]	4.209
C-O	C#CC[C]=O + C=CC([O])c1ccc(Cl)cc1	4.386
C-H	C#CCC(=O)OC([C]=C)c1ccc(Cl)cc1 + [H]	4.763
C-H	[CH]=CC(OC(=O)CC#C)c1ccc(Cl)cc1 + [H]	4.860
C-H	C#CCC(=O)OC(C=C)c1[c]cc(Cl)cc1 + [H]	4.935
C-H	C#CCC(=O)OC(C=C)c1c[c]c(Cl)cc1 + [H]	4.964
C-C	[C]#C + [CH2]C(=O)OC(C=C)c1ccc(Cl)cc1	5.161
C-H	[C]#CCC(=O)OC(C=C)c1ccc(Cl)cc1 + [H]	5.799

### O=[N+]([O-])c1cccc(Cl)c1

bond	radicals formed	bond dissociation enthalpy (eV)
C-N	O=[N+][O-] + Clc1c[c]ccc1	3.131
C-Cl	O=[N+]([O-])c1c[c]ccc1 + [Cl]	4.172
C-H	O=[N+]([O-])c1c[c]cc(Cl)c1 + [H]	4.932
C-H	O=[N+]([O-])c1cc[c]c(Cl)c1 + [H]	4.991
C-H	O=[N+]([O-])c1[c]ccc(Cl)c1 + [H]	5.042
C-H	O=[N+]([O-])c1[c]c(Cl)ccc1 + [H]	5.091

### CN(C)C(N)C(=O)NCS(C)(=O)=O

bond	radicals formed	bond dissociation enthalpy (eV)
C-S	[CH2]NC(=O)C(N)N(C)C + C[S](=O)=O	2.823
C-N	C[N]C + CS(=O)(=O)CNC(=O)[CH]N	3.006
C-S	CN(C)C(N)C(=O)NC[S](=O)=O + [CH3]	3.077
C-N	CN(C)[CH]C(=O)NCS(C)(=O)=O + [NH2]	3.209
C-N	[CH3] + C[N]C(N)C(=O)NCS(C)(=O)=O	3.464
C-H	CN(C)[C](N)C(=O)NCS(C)(=O)=O + [H]	3.515
C-C	CN(C)[CH]N + CS(=O)(=O)CN[C]=O	3.679
C-H	[CH2]N(C)C(N)C(=O)NCS(C)(=O)=O + [H]	3.977
C-H	CN(C)C(N)C(=O)N[CH]S(C)(=O)=O + [H]	4.103
N-H	CN(C)C([NH])C(=O)NCS(C)(=O)=O + [H]	4.341
C-N	CN(C)C(N)[C]=O + CS(=O)(=O)C[NH]	4.395
C-N	CN(C)C(N)C([NH])=O + [CH2]S(C)(=O)=O	4.423
C-H	[CH2]S(=O)(=O)CNC(=O)C(N)N(C)C + [H]	4.477
N-H	CN(C)C(N)C(=O)[N]CS(C)(=O)=O + [H]	4.818